Reaction enthalpies from bond strengths (calculated, gas phase, 298.15 K, bond dissociation enthalpies in kJ/mol, from a machine-learned potential, ±2 kJ/mol)

CCC(O)C(=O)CO + CCl -> CCC + O=C(CO)C(O)Cl
Broken: C-C in CCC(O)C(=O)CO 301, C-Cl in CCl 350
Formed: C-C in CCC 372, C-Cl in O=C(CO)C(O)Cl 277
ΔH = 651 - 649 = 2 kJ/mol

C=Cc1cc(OC(F)(F)F)n[nH]1 + [H][H] -> C=C + FC(F)(F)Oc1cc[nH]n1
Broken: C-C in C=Cc1cc(OC(F)(F)F)n[nH]1 519, H-H in [H][H] 435
Formed: C-H in C=C 462, C-H in FC(F)(F)Oc1cc[nH]n1 501
ΔH = 954 - 963 = -9 kJ/mol

C#CCCC(O)(O)Br + F -> C#CCCF + OC(O)Br
Broken: C-C in C#CCCC(O)(O)Br 376, F-H in F 570
Formed: C-F in C#CCCF 475, C-H in OC(O)Br 396
ΔH = 946 - 871 = 75 kJ/mol